**Reaction enthalpies from bond strengths, calculated (isolated molecules, 298.15 K, bond dissociation enthalpies in kcal/mol, machine-learned potential, ±0.5 kcal/mol)**

CCc1cnns1 + O -> CCO + c1csnn1; broken C-C in CCc1cnns1 108.9, O-H in O 118.6; formed C-O in CCO 93.9, C-H in c1csnn1 119.0; ΔH 227.5 - 212.9 = 14.6 kcal/mol

CCc1cnon1 + ClCl -> CCc1nonc1Cl + Cl; broken C-H in CCc1cnon1 118.9, Cl-Cl in ClCl 57.8; formed C-Cl in CCc1nonc1Cl 99.3, H-Cl in Cl 103.0; ΔH 176.7 - 202.3 = -25.6 kcal/mol

CCc1nc[nH]n1 + S -> CCS + c1nc[nH]n1; broken C-C in CCc1nc[nH]n1 111.3, S-H in S 90.9; formed C-S in CCS 74.3, C-H in c1nc[nH]n1 119.0; ΔH 202.2 - 193.3 = 8.9 kcal/mol

CCc1ncnc(N)n1 + ClCl -> CC(Cl)c1ncnc(N)n1 + Cl; broken C-H in CCc1ncnc(N)n1 89.7, Cl-Cl in ClCl 57.8; formed C-Cl in CC(Cl)c1ncnc(N)n1 72.7, H-Cl in Cl 103.0; ΔH 147.5 - 175.7 = -28.2 kcal/mol